# Electron affinities of radicals (calculated, gas phase, 298.15 K, from a machine-learned potential, ±2 kJ/mol)

radical: anion; electron affinity (kJ/mol)
- [C]#CCC(O)=CCOC: [C-]#CCC(O)=CCOC; 336.8
- C#CCC([O])=CCOC: C#CCC([O-])=CCOC; 214.3
- [C]#CCC(O)=C[Si](C)(C)C: [C-]#CCC(O)=C[Si](C)(C)C; 353.3
- C#CCC([O])=C[Si](C)(C)C: C#CCC([O-])=C[Si](C)(C)C; 234.1